**Electron affinities of radicals, computed (isolated molecules, 298.15 K, ±0.5 kcal/mol)**

radical                 anion                    electron affinity (kcal/mol)
[NH]CCC=CCC1CC1         [NH-]CCC=CCC1CC1         18.8
[CH2]S(=O)(=O)C1=CCCC1  [CH2-]S(=O)(=O)C1=CCCC1  52.6